A relaxed molecule: computed positions (Å); atoms in no particular order

25
C9H10O5S
H 1.698 -1.745 -0.012
C 0.321 2.078 0.670
O -1.499 -1.942 0.469
H -0.345 3.226 -1.047
H -1.297 -1.209 -2.623
C 0.540 3.740 2.060
C 0.740 -0.341 1.339
O 0.064 0.331 -0.850
S -0.230 -3.005 -1.573
C 0.115 4.285 0.889
C 0.889 -1.719 0.715
O -0.557 -4.376 -1.304
H -0.070 5.328 0.704
H -0.040 -0.338 2.103
H 1.094 -2.465 1.485
C 0.357 0.671 0.283
C -0.027 3.201 -0.021
H -2.464 -2.424 -1.990
C -1.524 -2.266 -2.509
O 0.673 2.399 1.950
O 1.034 -2.669 -2.160
C -0.394 -2.116 0.038
H 0.780 4.158 3.020
H 1.660 -0.028 1.831
H -1.518 -2.776 -3.469

Bonds of each atom but hydrogen, with their lengths:
C2: C16 1.460, C17 1.364, O20 1.366
O3: C22 1.199
C6: C10 1.360, O20 1.352, H23 1.074
C7: C11 1.520, H14 1.092, C16 1.512, H24 1.089
O8: C16 1.219
S9: O12 1.435, C19 1.760, O21 1.434, C22 1.847
C10: C6 1.360, H13 1.075, C17 1.422
C11: H1 1.088, C7 1.520, H15 1.092, C22 1.504
O12: S9 1.435
C16: C2 1.460, C7 1.512, O8 1.219
C17: C2 1.364, H4 1.074, C10 1.422
C19: H5 1.087, S9 1.760, H18 1.085, H25 1.087
O20: C2 1.366, C6 1.352
O21: S9 1.434
C22: O3 1.199, S9 1.847, C11 1.504

Double bonds: O3=C22, O8=C16, S9=O12, S9=O21
Aromatic bonds: C2:C17, C2:O20, C6:C10, C6:O20, C10:C17

SMILES: CS(=O)(=O)C(=O)CCC(=O)c1ccco1

Atoms in the order of the SMILES: C19, S9, O12, O21, C22, O3, C11, C7, C16, O8, C2, C17, C10, C6, O20